A relaxed molecule, calculated positions (Å). Atoms in the order of the SMILES, hydrogens last

C=CC[C@@H](/C=C/CN)OC=C

atom x y z
C1 1.999 -1.783 2.661
C2 1.828 -0.966 1.622
C3 1.546 -1.440 0.232
C4 0.182 -0.983 -0.279
C5 0.092 0.507 -0.389
C6 -0.684 1.260 0.388
C7 -0.776 2.754 0.332
N8 0.029 3.316 -0.745
O9 0.047 -1.595 -1.565
C10 -1.195 -1.674 -2.097
C11 -2.352 -1.250 -1.585
H12 1.946 -2.858 2.543
H13 2.202 -1.402 3.652
H14 1.885 0.105 1.772
H15 1.576 -2.529 0.193
H16 2.303 -1.062 -0.461
H17 -0.599 -1.364 0.385
H18 0.744 0.969 -1.122
H19 -1.322 0.779 1.123
H20 -1.839 3.022 0.272
H21 -0.413 3.164 1.277
H22 -0.349 3.034 -1.640
H23 -0.012 4.325 -0.714
H24 -1.152 -2.168 -3.058
H25 -2.435 -0.734 -0.644
H26 -3.250 -1.424 -2.155

Bonds of each atom but hydrogen, with their lengths:
C1: C2 1.333, H12 1.083, H13 1.081
C2: C1 1.333, C3 1.495, H14 1.083
C3: C2 1.495, C4 1.527, H15 1.090, H16 1.094
C4: C3 1.527, C5 1.497, O9 1.431, H17 1.094
C5: C4 1.497, C6 1.332, H18 1.084
C6: C5 1.332, C7 1.498, H19 1.086
C7: C6 1.498, N8 1.457, H20 1.098, H21 1.092
N8: C7 1.457, H22 1.012, H23 1.010
O9: C4 1.431, C10 1.353
C10: O9 1.353, C11 1.334, H24 1.081
C11: C10 1.334, H25 1.076, H26 1.078

Double bonds: C1=C2, C5=C6, C10=C11

C4 [C@@H]: H17, C5, O9 clockwise seen from C3
C5=C6 E: C4 and C7 on opposite sides